Computed bond dissociation enthalpies (gas phase, 298.15 K, from a machine-learned potential, ±0.5 kcal/mol):

COC(=O)CC=NCCl

{"bond": "C-O", "radicals_formed": "[CH3] + [O]C(=O)CC=NCCl", "bond_dissociation_enthalpy_kcal_per_mol": 89.2}
{"bond": "C-O", "radicals_formed": "C[O] + O=[C]CC=NCCl", "bond_dissociation_enthalpy_kcal_per_mol": 100.9}
{"bond": "C-C", "radicals_formed": "CO[C]=O + [CH2]C=NCCl", "bond_dissociation_enthalpy_kcal_per_mol": 79.1}
{"bond": "C-C", "radicals_formed": "[CH2]C(=O)OC + [CH]=NCCl", "bond_dissociation_enthalpy_kcal_per_mol": 87.2}
{"bond": "C-N", "radicals_formed": "COC(=O)CC=[N] + [CH2]Cl", "bond_dissociation_enthalpy_kcal_per_mol": 73.3}
{"bond": "C-Cl", "radicals_formed": "[CH2]N=CCC(=O)OC + [Cl]", "bond_dissociation_enthalpy_kcal_per_mol": 71.7}
{"bond": "C-H", "radicals_formed": "[CH2]OC(=O)CC=NCCl + [H]", "bond_dissociation_enthalpy_kcal_per_mol": 99.8}
{"bond": "C-H", "radicals_formed": "COC(=O)[CH]C=NCCl + [H]", "bond_dissociation_enthalpy_kcal_per_mol": 86.6}
{"bond": "C-H", "radicals_formed": "COC(=O)C[C]=NCCl + [H]", "bond_dissociation_enthalpy_kcal_per_mol": 99.6}
{"bond": "C-H", "radicals_formed": "COC(=O)CC=N[CH]Cl + [H]", "bond_dissociation_enthalpy_kcal_per_mol": 86.6}

COC(=O)CC=NCF

{"bond": "C-O", "radicals_formed": "[CH3] + [O]C(=O)CC=NCF", "bond_dissociation_enthalpy_kcal_per_mol": 88.8}
{"bond": "C-O", "radicals_formed": "C[O] + O=[C]CC=NCF", "bond_dissociation_enthalpy_kcal_per_mol": 100.5}
{"bond": "C-C", "radicals_formed": "CO[C]=O + [CH2]C=NCF", "bond_dissociation_enthalpy_kcal_per_mol": 81.6}
{"bond": "C-C", "radicals_formed": "[CH2]C(=O)OC + [CH]=NCF", "bond_dissociation_enthalpy_kcal_per_mol": 88.3}
{"bond": "C-N", "radicals_formed": "COC(=O)CC=[N] + [CH2]F", "bond_dissociation_enthalpy_kcal_per_mol": 81.3}
{"bond": "C-F", "radicals_formed": "[CH2]N=CCC(=O)OC + [F]", "bond_dissociation_enthalpy_kcal_per_mol": 104.6}
{"bond": "C-H", "radicals_formed": "[CH2]OC(=O)CC=NCF + [H]", "bond_dissociation_enthalpy_kcal_per_mol": 99.7}
{"bond": "C-H", "radicals_formed": "COC(=O)[CH]C=NCF + [H]", "bond_dissociation_enthalpy_kcal_per_mol": 86.3}
{"bond": "C-H", "radicals_formed": "COC(=O)C[C]=NCF + [H]", "bond_dissociation_enthalpy_kcal_per_mol": 101.2}
{"bond": "C-H", "radicals_formed": "COC(=O)CC=N[CH]F + [H]", "bond_dissociation_enthalpy_kcal_per_mol": 85.5}

COC(=O)CC=NCN

{"bond": "C-O", "radicals_formed": "[CH3] + NCN=CCC([O])=O", "bond_dissociation_enthalpy_kcal_per_mol": 88.6}
{"bond": "C-O", "radicals_formed": "C[O] + NCN=CC[C]=O", "bond_dissociation_enthalpy_kcal_per_mol": 100.5}
{"bond": "C-C", "radicals_formed": "CO[C]=O + [CH2]C=NCN", "bond_dissociation_enthalpy_kcal_per_mol": 82.0}
{"bond": "C-C", "radicals_formed": "[CH2]C(=O)OC + [CH]=NCN", "bond_dissociation_enthalpy_kcal_per_mol": 85.6}
{"bond": "C-N", "radicals_formed": "COC(=O)CC=[N] + [CH2]N", "bond_dissociation_enthalpy_kcal_per_mol": 71.5}
{"bond": "C-N", "radicals_formed": "[CH2]N=CCC(=O)OC + [NH2]", "bond_dissociation_enthalpy_kcal_per_mol": 77.1}
{"bond": "C-H", "radicals_formed": "[CH2]OC(=O)CC=NCN + [H]", "bond_dissociation_enthalpy_kcal_per_mol": 99.7}
{"bond": "C-H", "radicals_formed": "COC(=O)[CH]C=NCN + [H]", "bond_dissociation_enthalpy_kcal_per_mol": 86.1}
{"bond": "C-H", "radicals_formed": "COC(=O)C[C]=NCN + [H]", "bond_dissociation_enthalpy_kcal_per_mol": 98.4}
{"bond": "C-H", "radicals_formed": "COC(=O)CC=N[CH]N + [H]", "bond_dissociation_enthalpy_kcal_per_mol": 78.9}
{"bond": "N-H", "radicals_formed": "COC(=O)CC=NC[NH] + [H]", "bond_dissociation_enthalpy_kcal_per_mol": 101.5}

COC(=O)CC=NCNC(C)=O

{"bond": "C-O", "radicals_formed": "[CH3] + CC(=O)NCN=CCC([O])=O", "bond_dissociation_enthalpy_kcal_per_mol": 88.4}
{"bond": "C-O", "radicals_formed": "C[O] + CC(=O)NCN=CC[C]=O", "bond_dissociation_enthalpy_kcal_per_mol": 101.6}
{"bond": "C-C", "radicals_formed": "CO[C]=O + [CH2]C=NCNC(C)=O", "bond_dissociation_enthalpy_kcal_per_mol": 82.3}
{"bond": "C-C", "radicals_formed": "[CH2]C(=O)OC + [CH]=NCNC(C)=O", "bond_dissociation_enthalpy_kcal_per_mol": 88.2}
{"bond": "C-N", "radicals_formed": "COC(=O)CC=[N] + [CH2]NC(C)=O", "bond_dissociation_enthalpy_kcal_per_mol": 71.2}
{"bond": "C-N", "radicals_formed": "[CH2]N=CCC(=O)OC + CC([NH])=O", "bond_dissociation_enthalpy_kcal_per_mol": 85.8}
{"bond": "C-N", "radicals_formed": "COC(=O)CC=NC[NH] + C[C]=O", "bond_dissociation_enthalpy_kcal_per_mol": 96.7}
{"bond": "C-C", "radicals_formed": "COC(=O)CC=NCN[C]=O + [CH3]", "bond_dissociation_enthalpy_kcal_per_mol": 88.8}
{"bond": "C-H", "radicals_formed": "[CH2]OC(=O)CC=NCNC(C)=O + [H]", "bond_dissociation_enthalpy_kcal_per_mol": 99.6}
{"bond": "C-H", "radicals_formed": "COC(=O)[CH]C=NCNC(C)=O + [H]", "bond_dissociation_enthalpy_kcal_per_mol": 87.0}
{"bond": "C-H", "radicals_formed": "COC(=O)C[C]=NCNC(C)=O + [H]", "bond_dissociation_enthalpy_kcal_per_mol": 100.1}
{"bond": "C-H", "radicals_formed": "COC(=O)CC=N[CH]NC(C)=O + [H]", "bond_dissociation_enthalpy_kcal_per_mol": 80.5}
{"bond": "N-H", "radicals_formed": "COC(=O)CC=NC[N]C(C)=O + [H]", "bond_dissociation_enthalpy_kcal_per_mol": 108.8}
{"bond": "C-H", "radicals_formed": "[CH2]C(=O)NCN=CCC(=O)OC + [H]", "bond_dissociation_enthalpy_kcal_per_mol": 98.4}

COC(=O)CC=NCO

{"bond": "C-O", "radicals_formed": "[CH3] + [O]C(=O)CC=NCO", "bond_dissociation_enthalpy_kcal_per_mol": 88.9}
{"bond": "C-O", "radicals_formed": "C[O] + O=[C]CC=NCO", "bond_dissociation_enthalpy_kcal_per_mol": 100.7}
{"bond": "C-C", "radicals_formed": "CO[C]=O + [CH2]C=NCO", "bond_dissociation_enthalpy_kcal_per_mol": 81.7}
{"bond": "C-C", "radicals_formed": "[CH2]C(=O)OC + [CH]=NCO", "bond_dissociation_enthalpy_kcal_per_mol": 86.2}
{"bond": "C-N", "radicals_formed": "COC(=O)CC=[N] + [CH2]O", "bond_dissociation_enthalpy_kcal_per_mol": 75.3}
{"bond": "C-O", "radicals_formed": "[CH2]N=CCC(=O)OC + [OH]", "bond_dissociation_enthalpy_kcal_per_mol": 85.1}
{"bond": "C-H", "radicals_formed": "[CH2]OC(=O)CC=NCO + [H]", "bond_dissociation_enthalpy_kcal_per_mol": 99.7}
{"bond": "C-H", "radicals_formed": "COC(=O)[CH]C=NCO + [H]", "bond_dissociation_enthalpy_kcal_per_mol": 86.5}
{"bond": "C-H", "radicals_formed": "COC(=O)C[C]=NCO + [H]", "bond_dissociation_enthalpy_kcal_per_mol": 98.6}
{"bond": "C-H", "radicals_formed": "COC(=O)CC=N[CH]O + [H]", "bond_dissociation_enthalpy_kcal_per_mol": 78.4}
{"bond": "O-H", "radicals_formed": "COC(=O)CC=NC[O] + [H]", "bond_dissociation_enthalpy_kcal_per_mol": 104.4}

COC(=O)CC=NCOC(C)=O

{"bond": "C-O", "radicals_formed": "[CH3] + CC(=O)OCN=CCC([O])=O", "bond_dissociation_enthalpy_kcal_per_mol": 88.3}
{"bond": "C-O", "radicals_formed": "C[O] + CC(=O)OCN=CC[C]=O", "bond_dissociation_enthalpy_kcal_per_mol": 100.6}
{"bond": "C-C", "radicals_formed": "CO[C]=O + [CH2]C=NCOC(C)=O", "bond_dissociation_enthalpy_kcal_per_mol": 82.3}
{"bond": "C-C", "radicals_formed": "[CH2]C(=O)OC + [CH]=NCOC(C)=O", "bond_dissociation_enthalpy_kcal_per_mol": 87.3}
{"bond": "C-N", "radicals_formed": "COC(=O)CC=[N] + [CH2]OC(C)=O", "bond_dissociation_enthalpy_kcal_per_mol": 76.7}
{"bond": "C-O", "radicals_formed": "[CH2]N=CCC(=O)OC + CC([O])=O", "bond_dissociation_enthalpy_kcal_per_mol": 78.5}
{"bond": "C-O", "radicals_formed": "COC(=O)CC=NC[O] + C[C]=O", "bond_dissociation_enthalpy_kcal_per_mol": 97.8}
{"bond": "C-C", "radicals_formed": "COC(=O)CC=NCO[C]=O + [CH3]", "bond_dissociation_enthalpy_kcal_per_mol": 94.2}
{"bond": "C-H", "radicals_formed": "[CH2]OC(=O)CC=NCOC(C)=O + [H]", "bond_dissociation_enthalpy_kcal_per_mol": 99.9}
{"bond": "C-H", "radicals_formed": "COC(=O)[CH]C=NCOC(C)=O + [H]", "bond_dissociation_enthalpy_kcal_per_mol": 87.8}
{"bond": "C-H", "radicals_formed": "COC(=O)C[C]=NCOC(C)=O + [H]", "bond_dissociation_enthalpy_kcal_per_mol": 99.1}
{"bond": "C-H", "radicals_formed": "COC(=O)CC=N[CH]OC(C)=O + [H]", "bond_dissociation_enthalpy_kcal_per_mol": 84.3}
{"bond": "C-H", "radicals_formed": "[CH2]C(=O)OCN=CCC(=O)OC + [H]", "bond_dissociation_enthalpy_kcal_per_mol": 98.8}